**Bonds broken and formed (computed, isolated molecules, 298.15 K, bond dissociation enthalpies in kJ/mol, ±2 kJ/mol)**

CCc1ncc(C2CC2)cn1 + OO -> CCc1ncc(O)cn1 + OC1CC1: ΔH -205 kJ/mol
  broken: C-C in CCc1ncc(C2CC2)cn1 479, O-O in OO 210
  formed: C-O in CCc1ncc(O)cn1 464, C-O in OC1CC1 430

CCc1ncc(C=O)cn1 + C -> CCc1ncc(C)cn1 + C=O: ΔH 43 kJ/mol
  broken: C-C in CCc1ncc(C=O)cn1 414, C-H in C 438
  formed: C-C in CCc1ncc(C)cn1 441, C-H in C=O 368

CCc1ncc(CO)cn1 + C -> CCc1cnc(CC)nc1 + O: ΔH -45 kJ/mol
  broken: C-O in CCc1ncc(CO)cn1 340, C-H in C 438
  formed: C-C in CCc1cnc(CC)nc1 327, O-H in O 496

CCc1ncc(Cl)cn1 + Br -> CC(Br)c1ncc(Cl)cn1 + [H][H]: ΔH 56 kJ/mol
  broken: C-H in CCc1ncc(Cl)cn1 368, Br-H in Br 365
  formed: C-Br in CC(Br)c1ncc(Cl)cn1 242, H-H in [H][H] 435

CCc1ncc(N(C)C)cn1 + N -> CN + Cc1ncc(N(C)C)cn1: ΔH 46 kJ/mol
  broken: C-C in CCc1ncc(N(C)C)cn1 328, N-H in N 449
  formed: C-N in CN 352, C-H in Cc1ncc(N(C)C)cn1 379

CCc1ncc(SC)cn1 + C -> CCC + CSc1cncnc1: ΔH 34 kJ/mol
  broken: C-C in CCc1ncc(SC)cn1 427, C-H in C 438
  formed: C-C in CCC 372, C-H in CSc1cncnc1 459

CN(C)c1cnc(C#N)nc1 + Br -> N#Cc1ncc(Br)cn1 + CNC: ΔH 43 kJ/mol
  broken: C-N in CN(C)c1cnc(C#N)nc1 414, Br-H in Br 365
  formed: C-Br in N#Cc1ncc(Br)cn1 343, N-H in CNC 393